# Geometry (calculated, isolated molecules, Å, at the energy minimum)

34
C15H12N4O2S
C -0.999 -0.024 3.931
N -2.270 -2.026 -2.198
C 0.122 -0.604 2.225
C 2.145 0.076 0.894
H 2.530 0.649 1.738
N -1.678 -0.004 0.557
O -2.195 -0.778 -1.529
C 1.280 -1.084 1.425
H 2.015 -1.399 -1.607
N -1.610 -2.322 -0.045
H -1.373 0.210 4.911
C 1.396 -0.617 -2.021
C 0.860 2.191 0.448
N 0.154 -0.509 3.614
O -1.823 0.217 2.893
C -0.304 2.617 -1.637
C 0.031 2.998 -0.349
H 0.913 -1.684 0.592
C 0.212 1.411 -2.119
H 1.887 -1.729 2.059
H 0.997 -1.452 -4.001
H 3.003 -0.341 0.364
H -0.942 3.235 -2.253
C -1.805 -1.059 -0.287
H -1.626 0.905 0.116
C 0.878 -0.665 -3.275
C -1.920 -2.863 -1.266
H 1.101 2.510 1.453
H -0.346 3.930 0.048
C 1.362 0.984 -0.011
H -1.879 -3.919 -1.470
C 1.031 0.584 -1.323
S -0.066 0.718 -3.678
C -1.082 -0.155 1.801

Structure: c1cc(CCc2ncoc2Nc2ncno2)c2ccsc2c1

35
C13H16N6
H 1.865 3.173 -0.624
C 1.632 -2.782 -0.385
H 1.158 -2.708 -2.486
C -1.587 -2.834 -0.480
C 0.688 -3.067 -1.571
H 0.542 -4.143 -1.664
N -0.761 3.133 1.520
H 1.284 -3.295 0.509
C -2.140 -0.566 -1.686
H -0.256 -0.729 -2.729
C 1.463 1.282 0.171
H -1.665 1.241 1.103
H -1.596 3.701 1.527
C 1.333 2.773 0.237
H -0.111 4.322 -0.034
H 1.810 3.155 1.142
H -1.434 -3.760 0.061
H -0.662 2.733 -0.574
H 2.633 -3.132 -0.631
C 1.651 -1.311 -0.099
N 0.983 -0.885 0.986
N 2.144 0.788 -0.855
H -2.434 0.369 -2.144
C -0.116 3.263 0.221
N -3.004 -1.052 -0.801
H -1.777 1.836 2.760
C -0.934 -1.181 -2.017
N -2.724 -2.208 -0.196
H 0.745 1.568 2.927
H -0.212 0.077 2.876
C -0.628 -2.370 -1.386
C -1.117 1.771 1.896
C 0.105 0.944 2.299
N 2.241 -0.536 -1.000
C 0.881 0.426 1.129

Structure: c1cc(CCc2nnc3c(n2)CCNCC3)cnn1

42
C14H22N4OS
N 2.557 -1.228 -1.680
H -2.063 1.945 0.073
N -4.901 -0.533 -2.016
C -3.635 1.338 -2.114
C 0.066 0.341 0.625
H -3.226 2.272 -2.451
H 2.637 -1.309 -2.683
H 2.965 -0.575 3.162
H 0.736 -0.186 -1.938
C 0.948 0.177 3.015
H -0.045 -2.153 -0.530
C -0.257 0.053 2.093
H 0.653 -0.089 4.031
C 2.084 -0.714 2.534
S 2.318 1.490 -1.472
H -0.670 -0.957 2.142
C 0.940 -2.033 -0.084
H 3.246 -1.042 0.740
C 1.636 -0.178 -1.306
N -1.132 0.025 -0.169
H 2.814 0.627 1.032
H -5.197 0.714 -3.622
C -4.645 0.543 -2.713
C 2.442 -0.394 1.088
H 1.654 -3.165 -1.810
H 0.002 2.084 -1.508
H -0.916 0.066 -1.156
C 1.243 -0.543 0.136
H 0.961 -2.610 0.838
H -2.737 0.624 1.035
C 0.814 2.242 -0.785
H 1.006 3.310 -0.721
H 2.861 -2.979 -0.541
C -3.306 0.643 -0.996
H 1.288 1.214 3.035
N 0.522 1.735 0.539
C -2.295 0.872 0.070
H -1.047 0.733 2.424
H -0.113 2.353 1.026
H 1.792 -1.762 2.636
O -4.047 -0.475 -0.919
C 2.046 -2.475 -1.062

Structure: c1cc(CN[C@@]23CCCC[C@@]24CCN[C@@H]4SCN3)on1

42
C14H22N4OS
C 2.972 -2.800 2.505
H -2.072 -1.042 -1.471
H 2.881 1.246 1.424
C -2.200 -0.004 -1.159
H 1.833 0.540 -0.501
O 3.262 -1.374 0.925
C -3.004 0.027 0.137
H 1.255 2.120 -2.220
H -0.284 -0.403 2.219
H -2.018 2.454 -0.511
C -0.838 0.095 1.421
H -0.826 0.356 -3.176
H -1.494 2.831 -2.842
H -2.755 0.499 -1.956
H -0.313 2.549 -0.055
C -0.084 0.628 -2.420
C -0.023 0.015 0.124
N 3.574 -2.666 1.353
H 0.829 -1.802 0.473
C 2.002 0.606 1.517
N 0.397 1.967 -2.740
C -1.005 2.200 -0.818
H 3.072 -3.733 3.034
C -0.637 2.830 -2.165
H -3.282 1.056 0.377
H 1.175 -2.660 -1.499
H 1.433 0.972 2.368
H 1.657 -1.463 3.751
H -0.275 3.852 -2.080
S 1.289 -0.544 -2.558
H -0.941 1.146 1.704
C 2.249 -1.635 2.871
C 2.471 -0.781 1.839
C 0.493 -1.814 -1.525
C -2.206 -0.563 1.290
H -2.063 -1.631 1.123
N 0.158 -1.417 -0.175
N 1.238 0.763 0.289
H -0.402 -2.121 -2.069
H -3.936 -0.523 0.002
C -0.827 0.676 -1.031
H -2.754 -0.448 2.227

Structure: c1cc(CN[C@@]23CCCC[C@@]24CCN[C@H]4SCN3)on1

43
C16H23N3S
H 2.299 -4.219 -1.912
C -2.096 -1.175 0.783
H -3.575 -0.476 -0.435
C -0.781 0.937 1.405
H 1.577 1.223 -1.991
H 1.565 3.260 2.549
S 1.196 3.175 0.225
H -0.131 3.567 2.173
H -2.706 0.150 3.143
C -0.312 2.509 -0.505
H 3.478 0.349 -3.112
H -2.678 -2.757 2.181
H -1.659 -1.921 0.109
N 0.511 0.133 -0.487
H 4.922 -1.589 -3.651
H -0.209 -1.094 1.892
H 0.742 -2.388 -1.280
H -1.158 3.126 -0.195
H -3.984 -1.584 1.916
H 0.211 0.262 -2.543
H -1.593 -0.047 -1.680
N -2.786 -0.110 0.081
C -2.134 -0.748 2.911
C 1.972 -0.862 -2.162
C 1.043 0.278 -1.835
C 3.983 -1.738 -3.133
H -0.209 2.615 -1.585
H -1.658 1.551 1.632
C 0.384 1.468 2.240
H 1.282 0.281 0.154
C 2.530 -3.193 -2.167
H 1.276 0.853 2.094
C -1.881 0.585 -0.831
H 0.112 1.368 3.296
C -0.580 1.044 -0.119
H -1.747 -1.171 3.835
C 1.654 -2.174 -1.820
C -2.905 -1.712 1.978
C 3.170 -0.650 -2.832
H -2.411 1.452 -1.229
N 3.684 -2.998 -2.815
C -1.116 -0.502 1.769
C 0.721 2.921 1.950

Structure: c1cc(CN[C@@]23CN[C@@H]4CC[C@@H]4[C@H]2CCSC3)ccn1

41
C17H21N3
C 0.578 -0.499 -3.525
N 3.152 -0.841 -0.978
C -0.530 0.070 2.192
H 4.813 -1.403 0.084
H -0.339 0.047 -3.700
C -1.414 1.030 2.998
C 1.263 -0.295 -2.353
H 0.568 1.610 1.161
N 0.301 -0.059 -0.126
H -4.095 1.964 1.143
H -3.959 2.543 2.801
H -1.100 -0.816 1.896
H -0.805 1.584 3.712
C -1.500 1.513 0.584
C 4.712 -2.448 -1.816
H 2.567 -2.820 -5.045
C -0.177 0.831 0.920
C -3.567 1.818 2.085
C -2.600 0.347 3.695
H 1.090 -0.584 0.236
H 1.570 1.376 -1.058
H -3.555 -0.334 1.879
H -2.896 0.916 4.579
C 2.926 -1.940 -3.120
H -2.159 0.756 0.148
N 4.072 -2.654 -2.941
C 1.038 -1.407 -4.507
H -1.408 2.329 -0.133
H 5.625 -3.006 -1.652
C 0.772 0.661 -1.305
H 0.346 -0.267 2.747
C -3.724 0.410 2.661
H -1.749 3.021 2.114
C 2.191 -2.119 -4.314
C -2.049 1.988 1.937
H -4.710 0.226 3.084
C 2.463 -1.029 -2.139
H -0.063 1.228 -1.718
H -2.364 -0.667 4.019
H 0.466 -1.538 -5.415
C 4.252 -1.540 -0.832

Structure: c1cc(CN[C@H]2C[C@H]3CCC[C@H]3C2)c2nccnc2c1